# Conformers, computed (gas phase, atoms numbered as in the SMILES, hydrogens last, ±0.4 kJ/mol)

## CP(C)[C@@H]1[C@H](Cl)CNCCCN1C(N)=O

conformer: shape | energy above the lowest (kJ/mol)
- 1: C1-P2-C4-C5 -157°; C11-N12-C13-N14 -2°; N12-C13-N14-H33 -167° | 0.0
- 2: C1-P2-C4-C5 -57°; C11-N12-C13-N14 -3°; N12-C13-N14-H33 -30° | 4.0
- 3: C1-P2-C4-C5 -164°; C11-N12-C13-N14 -8°; N12-C13-N14-H33 -29° | 7.6
- 4: C1-P2-C4-C5 -160°; C11-N12-C13-N14 176°; N12-C13-N14-H33 -169° | 11.1
- 5: C1-P2-C4-C5 -28°; C11-N12-C13-N14 -173°; N12-C13-N14-H33 45° | 15.0

## C[Si](C)(C)NC(=O)c1ncc(Cl)o1

- 1: C1-Si2-N5-C6 61°; Si2-N5-C6-O7 0°; N5-C6-C8-N9 0° | 0.0
- 2: C1-Si2-N5-C6 180°; Si2-N5-C6-O7 0°; N5-C6-C8-N9 -180° | 13.4
- 3: C1-Si2-N5-C6 -62°; Si2-N5-C6-O7 178°; N5-C6-C8-N9 -2° | 18.7

## C[C@@H]1N[C@@]23[C@@H]([C@@H](C)Cl)CO[C@]2(C(F)(F)F)CN[C@]3(F)S1

- 1: C4-C5-C6-C7 68°; O10-C11-C12-F13 176° | 0.0
- 2: C4-C5-C6-C7 68°; O10-C11-C12-F13 -61° | 11.1
- 3: C4-C5-C6-C7 87°; O10-C11-C12-F13 58° | 25.3